Computed electron affinities of radicals (isolated molecules, 298.15 K, machine-learned potential, ±2 kJ/mol)

| radical | anion | electron affinity (kJ/mol) |
| --- | --- | --- |
| O=S(=O)([N]CS)c1cccc(Br)c1 | O=S(=O)([N-]CS)c1cccc(Br)c1 | 345 |
| O=S(=O)(NC[S])c1cccc(Br)c1 | O=S(=O)(NC[S-])c1cccc(Br)c1 | 289 |
| O=S(=O)([N]CS)c1cccc(C2CC2)c1 | O=S(=O)([N-]CS)c1cccc(C2CC2)c1 | 330 |
| O=S(=O)(NC[S])c1cccc(C2CC2)c1 | O=S(=O)(NC[S-])c1cccc(C2CC2)c1 | 283 |
| O=S(=O)([N]CS)c1cccc(Cl)c1 | O=S(=O)([N-]CS)c1cccc(Cl)c1 | 354 |
| O=S(=O)(NC[S])c1cccc(Cl)c1 | O=S(=O)(NC[S-])c1cccc(Cl)c1 | 295 |